## Calculated conformers of N#C[C@@H](N)Oc1nnsc1F (isolated molecules, atoms numbered as in the SMILES, hydrogens last, ±0.4 kJ/mol)

conformer  shape                                                   energy above the lowest (kJ/mol)
1          C2-C3-N4-H13 -174°; C2-C3-O5-C6 165°; C3-O5-C6-N7 4°    0.0
2          C2-C3-N4-H13 -173°; C2-C3-O5-C6 -53°; C3-O5-C6-N7 -31°  2.5
3          C2-C3-N4-H13 -176°; C2-C3-O5-C6 67°; C3-O5-C6-N7 28°    4.3
4          C2-C3-N4-H13 38°; C2-C3-O5-C6 -64°; C3-O5-C6-N7 -6°     11.4
5          C2-C3-N4-H13 -176°; C2-C3-O5-C6 52°; C3-O5-C6-N7 -147°  15.6